Calculated positions (bohr) and forces (hartree/bohr, ±0.00018), distorted molecules. Atoms in the order of the SMILES, hydrogens last

## CC(C)(C)CO/C=C\c1ccco1

Energy above the relaxed shape: 0.0899 hartree

{"atoms": ["C", "C", "C", "C", "C", "O", "C", "C", "C", "C", "C", "C", "O", "H", "H", "H", "H", "H", "H", "H", "H", "H", "H", "H", "H", "H", "H", "H", "H"],
 "positions": [[-1.817, -0.642, -3.993], [-1.122, -2.906, -2.517], [1.667, -3.328, -2.727], [-2.435, -5.332, -3.476], [-1.953, -2.643, 0.234], [-0.568, -0.427, 1.394], [-1.279, 0.036, 3.718], [-0.407, 2.04, 5.037], [1.236, 3.729, 3.611], [2.355, 4.28, 1.509], [3.975, 6.568, 1.594], [3.641, 7.355, 4.038], [2.045, 5.891, 5.486], [-1.242, -0.836, -6.177], [-1.075, 0.937, -3.432], [-4.048, -0.447, -3.97], [2.236, -3.624, -4.513], [2.383, -4.962, -1.504], [2.782, -1.701, -1.877], [-2.084, -5.664, -5.353], [-2.009, -7.072, -2.453], [-4.474, -5.023, -3.349], [-4.02, -2.566, 0.376], [-1.694, -4.209, 1.47], [-2.443, -1.31, 4.69], [-0.849, 2.284, 6.95], [2.18, 3.102, -0.128], [4.993, 7.464, 0.27], [4.35, 8.868, 4.98]],
 "forces": [[-0.0929, -0.075, -0.0956], [0.0063, -0.0396, 0.0207], [0.0294, 0.0087, 0.1036], [-0.0255, 0.0173, 0.0391], [0.006, 0.0301, 0.004], [-0.024, -0.0344, -0.0459], [-0.0032, 0.0107, 0.0494], [0.0114, -0.0141, -0.0657], [-0.0069, 0.0556, 0.1231], [0.0389, 0.0119, -0.073], [-0.0654, -0.0463, 0.0867], [-0.0284, -0.0478, -0.0209], [0.0072, -0.0248, -0.0567], [-0.0133, -0.0005, 0.0479], [0.0441, 0.0911, 0.0397], [0.0438, 0.0003, -0.0027], [0.0192, -0.0097, -0.066], [-0.0151, 0.0159, -0.0181], [-0.0147, -0.0137, -0.0151], [0.0139, -0.0054, -0.0481], [0.0049, 0.0063, 0.0046], [-0.0018, -0.0032, 0.0009], [-0.0002, 0.024, -0.005], [0.0234, -0.0199, 0.0039], [-0.0073, -0.0087, -0.0013], [-0.0027, 0.0082, 0.019], [-0.0007, -0.0024, -0.0053], [0.0327, 0.0235, -0.0473], [0.0205, 0.0419, 0.0244]]}

## CS(=O)(=O)[C@H](Cc1ccccc1)c1ccccc1

Energy above the relaxed shape: 0.0233 hartree

{"atoms": ["C", "S", "O", "O", "C", "C", "C", "C", "C", "C", "C", "C", "C", "C", "C", "C", "C", "C", "H", "H", "H", "H", "H", "H", "H", "H", "H", "H", "H", "H", "H", "H", "H", "H"],
 "positions": [[-0.256, 5.862, 3.956], [-1.357, 2.707, 4.661], [-3.925, 2.915, 5.333], [0.494, 1.621, 6.381], [-1.1, 1.088, 1.644], [-1.77, -1.72, 2.269], [-2.228, -2.992, -0.242], [-0.271, -4.229, -1.505], [-0.765, -5.401, -3.818], [-3.202, -5.388, -4.883], [-5.098, -4.137, -3.651], [-4.64, -2.919, -1.36], [1.407, 1.361, 0.508], [1.538, 2.556, -1.88], [3.885, 2.751, -3.105], [6.063, 1.852, -1.993], [5.894, 0.778, 0.438], [3.64, 0.51, 1.502], [-0.446, 6.846, 5.753], [1.638, 5.758, 3.441], [-1.443, 6.678, 2.457], [-2.549, 1.974, 0.499], [-3.572, -1.696, 3.367], [-0.367, -2.621, 3.3], [1.494, -4.348, -0.688], [0.788, -6.43, -4.742], [-3.567, -6.229, -6.735], [-7.035, -4.037, -4.498], [-6.177, -2.007, -0.369], [-0.097, 3.165, -2.878], [3.937, 3.543, -5.037], [7.836, 2.054, -2.92], [7.679, 0.079, 1.247], [3.545, -0.35, 3.395]],
 "forces": [[-0.0378, -0.0106, 0.0083], [0.0597, 0.0166, -0.006], [-0.0339, -0.0048, 0.0093], [-0.0186, 0.0038, -0.0111], [-0.0069, -0.0157, 0.0384], [-0.051, 0.0278, -0.0309], [-0.0101, -0.0051, -0.0002], [-0.0449, -0.0024, -0.0219], [0.0053, -0.0096, -0.0047], [0.0236, -0.0041, -0.0118], [-0.034, 0.0144, 0.0008], [0.0095, -0.0053, 0.0048], [-0.0034, 0.0299, -0.0519], [0.0241, -0.0144, 0.0103], [-0.012, 0.0056, -0.018], [-0.0095, 0.0018, 0.0162], [0.0627, 0.0048, -0.0457], [-0.0307, -0.0252, 0.0718], [-0.0025, 0.0022, -0.0027], [0.0326, -0.0012, -0.0108], [0.0046, -0.0019, 0.0081], [-0.0033, -0.0026, -0.0035], [0.0144, -0.0028, -0.0056], [0.028, -0.0124, 0.0199], [0.0366, -0.0013, 0.0149], [-0.0101, 0.0067, 0.0025], [0.0035, -0.0001, 0.0089], [0.021, -0.0023, 0.0098], [-0.0003, 0.0017, 0.0002], [-0.0131, 0.0048, -0.0017], [0.0007, -0.0037, 0.0146], [0.0106, -0.0006, -0.0054], [-0.0152, 0.0031, 0.0025], [0.0006, 0.003, -0.0096]]}

## C#C[C@@H]1CC[C@@H](NC(C)=O)CC1

Energy above the relaxed shape: 0.2494 hartree

{"atoms": ["C", "C", "C", "C", "C", "C", "N", "C", "C", "O", "C", "C", "H", "H", "H", "H", "H", "H", "H", "H", "H", "H", "H", "H", "H", "H", "H"],
 "positions": [[5.095, -6.707, -4.028], [3.564, -4.919, -3.081], [1.392, -3.476, -2.504], [2.523, -0.635, -2.684], [0.626, 1.312, -1.707], [-0.315, 0.567, 1.319], [-2.089, 2.281, 1.728], [-1.649, 4.932, 2.831], [-3.901, 6.298, 3.495], [0.482, 5.657, 2.428], [-1.045, -1.807, 1.283], [0.875, -3.905, 0.115], [6.427, -7.882, -4.451], [-0.266, -3.459, -3.55], [4.29, -0.456, -1.635], [2.792, -0.152, -4.707], [1.323, 2.97, -1.996], [-1.493, 1.035, -2.907], [1.34, 0.86, 2.114], [-4.188, 1.82, 1.988], [-3.34, 7.537, 5.137], [-4.018, 7.88, 1.853], [-5.72, 5.36, 3.785], [-3.086, -2.476, 0.146], [-1.637, -2.323, 3.121], [0.156, -5.702, 0.488], [2.375, -3.616, 1.562]],
 "forces": [[-0.1743, 0.1829, 0.0876], [0.1108, -0.1607, -0.0982], [0.0695, 0.078, 0.0111], [-0.033, 0.0018, -0.0181], [-0.1004, -0.1494, 0.0056], [0.0437, 0.1103, -0.1529], [-0.164, 0.1186, 0.0926], [0.0369, -0.1107, -0.0806], [-0.0084, 0.0871, -0.0067], [-0.0035, 0.0214, 0.0273], [-0.0978, -0.2127, -0.0506], [-0.0275, 0.0561, 0.102], [0.0756, -0.0622, -0.0223], [-0.0254, -0.0132, -0.0307], [0.0006, -0.0055, -0.0031], [0.0083, -0.0083, 0.0105], [0.0345, 0.1114, -0.0058], [0.0623, 0.0116, 0.0317], [0.0765, 0.0171, 0.059], [0.0793, 0.0004, -0.0093], [-0.013, -0.0155, -0.0114], [-0.0057, -0.0382, 0.0352], [0.0112, -0.0013, -0.0024], [0.0494, 0.0369, 0.0222], [-0.0005, -0.0173, 0.027], [-0.0165, -0.0299, 0.0052], [0.0113, -0.0087, -0.0248]]}

## CC(=O)N/N=C\C=C/F

Energy above the relaxed shape: 0.0754 hartree

{"atoms": ["C", "C", "O", "N", "N", "C", "C", "C", "F", "H", "H", "H", "H", "H", "H", "H"],
 "positions": [[-0.632, 2.564, 4.868], [0.895, 0.445, 3.906], [2.488, -0.78, 5.409], [0.791, -0.279, 1.696], [-0.819, 0.871, -0.2], [-0.914, 0.276, -2.343], [0.573, -1.814, -3.45], [0.182, -2.424, -5.86], [-1.41, -0.905, -7.459], [-0.249, 2.806, 6.939], [-0.273, 4.325, 3.91], [-2.733, 2.168, 4.592], [1.772, -1.674, 0.85], [-2.153, 1.429, -3.616], [1.707, -3.026, -2.548], [1.126, -3.793, -6.943]],
 "forces": [[-0.0377, 0.0032, 0.0247], [0.082, -0.0183, 0.1836], [-0.0579, 0.0457, -0.0494], [-0.0413, -0.0334, -0.207], [0.0015, 0.0692, 0.2008], [0.0096, -0.0495, -0.1442], [-0.0609, 0.0403, -0.0608], [-0.0275, 0.0485, -0.0233], [0.0309, -0.0323, 0.0356], [-0.0024, -0.0051, -0.0226], [0.0036, 0.0041, -0.0059], [0.0278, 0.0042, 0.0034], [0.0117, -0.0043, 0.0247], [0.0122, -0.0165, 0.0113], [0.0424, -0.0391, 0.0398], [0.0059, -0.0167, -0.0108]]}

## O=[N+]([O-])O[C@H]1CCC[C@@H](O)C1

Energy above the relaxed shape: 0.0652 hartree

{"atoms": ["O", "N", "O", "O", "C", "C", "C", "C", "C", "O", "C", "H", "H", "H", "H", "H", "H", "H", "H", "H", "H", "H"],
 "positions": [[-5.64, -2.811, 0.358], [-5.155, -2.474, 2.364], [-6.101, -3.352, 4.155], [-3.178, -0.855, 3.089], [-1.621, 0.142, 0.881], [-0.089, 2.322, 1.804], [1.381, 3.236, -0.199], [3.295, 1.485, -1.277], [1.717, -0.736, -2.234], [3.53, -2.653, -3.255], [0.084, -1.931, -0.039], [-3.056, 0.598, -0.527], [-1.618, 3.625, 2.587], [1.01, 1.789, 3.34], [2.402, 4.982, 0.505], [0.128, 4.177, -1.658], [4.34, 2.207, -2.797], [4.516, 0.804, 0.095], [0.514, -0.365, -3.997], [2.752, -4.066, -3.922], [1.412, -2.677, 1.319], [-0.825, -3.574, -1.008]],
 "forces": [[-0.03, -0.0159, -0.1942], [0.0519, 0.0337, 0.1388], [-0.0295, -0.0253, 0.0635], [0.026, 0.0224, -0.0205], [-0.0265, -0.0474, 0.0223], [-0.0972, -0.0071, 0.045], [0.0392, 0.1135, -0.049], [-0.0546, -0.0278, -0.0268], [0.0108, -0.0468, -0.0309], [0.0154, 0.0535, 0.0351], [0.0135, -0.0061, -0.0556], [0.0072, 0.0071, -0.0024], [0.0274, -0.0038, -0.0116], [0.0204, -0.0147, 0.0307], [-0.0061, -0.0165, -0.0053], [0.013, -0.019, 0.0063], [0.0139, 0.0159, -0.0189], [0.0251, -0.0134, 0.0288], [0.0099, 0.0101, 0.0316], [-0.0268, -0.0285, -0.013], [0.0002, 0.0028, 0.0104], [-0.0032, 0.0135, 0.0158]]}

## COC[C@H](O)[C@@H](O)C[S@@](C)=O

Energy above the relaxed shape: 0.0847 hartree

{"atoms": ["C", "O", "C", "C", "O", "C", "O", "C", "S", "C", "O", "H", "H", "H", "H", "H", "H", "H", "H", "H", "H", "H", "H", "H", "H"],
 "positions": [[1.513, 1.771, -7.199], [0.693, 0.301, -4.929], [-0.567, 1.726, -3.085], [-1.257, -0.016, -1.03], [-2.81, 1.662, 0.795], [1.225, -0.649, 0.519], [2.159, 1.537, 2.011], [1.03, -3.129, 1.911], [-1.171, -3.243, 4.488], [-0.066, -1.11, 6.705], [-3.776, -2.316, 3.641], [2.659, 3.198, -6.614], [2.635, 0.563, -8.3], [-0.394, 2.437, -7.959], [0.599, 3.489, -2.514], [-2.376, 2.611, -4.164], [-2.151, -1.494, -1.615], [-3.557, 0.531, 1.861], [2.629, -1.127, -0.938], [0.707, 2.561, 2.065], [0.651, -4.478, 0.612], [2.784, -3.591, 2.881], [-1.537, -1.171, 8.333], [-0.335, 0.868, 5.929], [1.75, -1.429, 7.093]],
 "forces": [[-0.0864, -0.0325, 0.0379], [0.0294, -0.0018, -0.0226], [-0.0223, 0.0622, -0.0614], [0.0596, 0.1359, 0.1068], [0.0495, 0.0166, -0.0803], [0.0079, 0.0111, -0.0189], [0.0024, -0.0536, -0.0266], [0.0148, 0.0661, 0.0599], [-0.0484, -0.0384, -0.0136], [-0.0991, 0.0671, -0.001], [0.0259, -0.0057, 0.0063], [0.0276, 0.0493, 0.0176], [0.0023, -0.0206, -0.02], [0.0344, -0.0046, -0.005], [-0.0163, -0.0308, 0.0002], [0.031, -0.0182, 0.0322], [-0.0592, -0.0916, -0.032], [-0.0301, -0.0465, 0.0437], [0.0021, 0.0115, 0.0021], [-0.0237, 0.0182, 0.0038], [-0.0194, -0.0488, -0.0354], [0.0058, -0.0002, -0.0025], [0.0333, -0.0084, -0.0237], [0.0083, -0.0227, 0.0075], [0.0706, -0.0136, 0.025]]}

## CCCC(=O)OOC

Energy above the relaxed shape: 0.0058 hartree

{"atoms": ["C", "C", "C", "C", "O", "O", "O", "C", "H", "H", "H", "H", "H", "H", "H", "H", "H", "H"],
 "positions": [[-3.957, 0.346, -1.453], [-3.712, -0.322, 1.333], [-1.256, 0.649, 2.475], [1.007, -0.694, 1.383], [1.101, -2.845, 0.701], [2.99, 0.962, 1.294], [5.282, -0.303, 0.547], [5.414, -0.124, -2.126], [-2.426, -0.493, -2.546], [-5.729, -0.349, -2.229], [-3.898, 2.388, -1.73], [-5.443, 0.566, 2.495], [-3.792, -2.365, 1.576], [-1.202, 0.304, 4.508], [-1.036, 2.678, 2.199], [3.885, -1.178, -3.007], [5.392, 1.846, -2.72], [7.221, -0.983, -2.596]],
 "forces": [[-0.0009, 0.0013, 0.0013], [-0.0341, 0.018, 0.0227], [-0.0013, 0.0009, 0.0006], [-0.0001, -0.0002, -0.0004], [0.0, 0.0, 0.0], [0.0, -0.0001, 0.0], [-0.0002, 0.0, -0.0001], [0.0004, 0.0004, 0.0002], [0.0002, -0.0003, 0.0004], [-0.0004, -0.0001, -0.0002], [-0.0001, -0.0003, -0.0001], [0.0386, -0.0201, -0.0257], [-0.0017, 0.001, 0.0011], [0.0, 0.0, 0.0002], [-0.0002, -0.0001, 0.0001], [-0.0003, -0.0003, -0.0001], [0.0, -0.0001, 0.0], [-0.0001, 0.0, 0.0001]]}

## CP(C)C(=S)CC=O

Energy above the relaxed shape: 0.0389 hartree

{"atoms": ["C", "P", "C", "C", "S", "C", "C", "O", "H", "H", "H", "H", "H", "H", "H", "H", "H"],
 "positions": [[3.825, -2.558, -1.012], [1.266, -1.132, -2.661], [-1.52, -2.527, -1.261], [1.056, 1.903, 0.105], [3.38, 2.734, 1.949], [-1.421, 3.328, 0.148], [-2.895, 2.562, 2.486], [-4.984, 1.659, 2.418], [3.607, -2.974, 0.993], [3.858, -4.31, -2.093], [5.607, -1.577, -1.296], [-1.412, -3.122, 0.706], [-3.267, -1.477, -1.547], [-1.572, -4.194, -2.465], [-2.579, 2.963, -1.514], [-1.022, 5.345, 0.298], [-1.892, 2.871, 4.287]],
 "forces": [[0.0064, -0.0231, -0.0026], [-0.0082, 0.0815, 0.0487], [-0.0019, -0.0221, -0.0066], [0.0112, -0.0103, -0.0332], [-0.0088, -0.0092, -0.0068], [0.0007, -0.0053, -0.0007], [-0.0012, 0.0006, -0.0007], [0.0006, -0.0001, 0.0003], [-0.0048, 0.0026, -0.0022], [0.0133, -0.0108, 0.0052], [-0.0022, 0.0021, -0.0033], [0.0041, 0.0024, -0.0004], [0.0041, 0.0024, -0.0033], [-0.014, -0.0102, 0.0047], [0.0004, -0.0003, 0.0006], [0.0002, -0.0001, 0.0003], [0.0, -0.0001, -0.0001]]}